## Tautomeric equilibria, computed (isolated molecules, 298.15 K, ±1 to 3 kJ/mol)

| tautomer A | tautomer B | ΔH (A to B) (kJ/mol) | ΔG (A to B) (kJ/mol) | B at equilibrium (%) |
| --- | --- | --- | --- | --- |
| NCCC=S | NCC=CS | -4.0 | -2.1 | 70 |
| O=CC1COCO1 | OC=C1COCO1 | 23.3 | 24.7 | <1 |
| CC(CC=O)P(C)C | CC(C=CO)P(C)C | 30.1 | 31.2 | <1 |
| COc1cc(C(C)=O)cc(C(F)(F)F)c1 | C=C(O)c1cc(OC)cc(C(F)(F)F)c1 | 51.6 | 53.3 | <1 |